Calculated enthalpies of isomers of C8H8NO4P (isolated molecules, 298.15 K, machine-learned potential, ±0.6 kcal/mol)

{"isomer": "N#Cc1ccc(COP(=O)(O)O)cc1", "relative_enthalpy_kcal_per_mol": 0.5}
{"isomer": "N#CCc1cccc(OP(=O)(O)O)c1", "relative_enthalpy_kcal_per_mol": 0.0}